## Enthalpies of isomers (computed, gas phase, 298.15 K)

### C13H16O (±1 kJ/mol)

| isomer | enthalpy above the lowest of these (kJ/mol) |
| --- | --- |
| CCC(=O)/C=C\CCc1ccccc1 | 3.4 |
| CCC(=O)/C=C/CCc1ccccc1 | 0.0 |

### C11H15NO2 (±3 kJ/mol)

| isomer | enthalpy above the lowest of these (kJ/mol) |
| --- | --- |
| CCc1cccc(NC(=O)CCO)c1 | 0.0 |
| C=CCC/N=C(\Cc1ccco1)OC | 233.3 |

### C8H17NO2Si (±0.9 kJ/mol)

| isomer | enthalpy above the lowest of these (kJ/mol) |
| --- | --- |
| CC/C=N\OC(=O)C[Si](C)(C)C | 3.6 |
| CC/C=N/OC(=O)C[Si](C)(C)C | 0.0 |

### C7H6ClN (±0.8 kJ/mol)

| isomer | enthalpy above the lowest of these (kJ/mol) |
| --- | --- |
| N#C/C=C/C=C\C=C\Cl | 8.5 |
| N#C/C=C/C=C/C=C/Cl | 1.7 |
| N#C/C=C/C=C\C=C/Cl | 7.1 |
| N#C/C=C/C=C/C=C\Cl | 0.0 |

### C12H20BBrN5O3PS (±1.4 kJ/mol)

| isomer | enthalpy above the lowest of these (kJ/mol) |
| --- | --- |
| CCc1nc(CC[C@@](S)(c2nnon2)[C@@H](Br)P(C)C)cn1B(O)O | 2.3 |
| CCc1nc(CC[C@@](S)(c2nnon2)[C@H](Br)P(C)C)cn1B(O)O | 0.0 |

### C4H7NO (±0.7 kJ/mol)

| isomer | enthalpy above the lowest of these (kJ/mol) |
| --- | --- |
| C/C=N\C(C)=O | 6.2 |
| C/C=N/C(C)=O | 0.0 |

### C12H18N4O2S (±1.2 kJ/mol)

| isomer | enthalpy above the lowest of these (kJ/mol) |
| --- | --- |
| O=C(Nc1nnsn1)[C@@]12CCCCC[C@@H]1CCOC2 | 13.3 |
| O=C(Nc1nnsn1)[C@@]12CCCCC[C@H]1CCOC2 | 0.0 |

### C8H12O2S2 (±0.9 kJ/mol)

| isomer | enthalpy above the lowest of these (kJ/mol) |
| --- | --- |
| C=C[C@@H](OC(C)=O)S/C=C\SC | 11.0 |
| C=C[C@@H](OC(C)=O)S/C=C/SC | 0.0 |